Vibrations (calculated, isolated molecules, harmonic):

CC(=O)[C@@H]1CC[C@@H](C[C@@H]2Cc3ncnnc32)C1, C13H17N3O

Harmonic vibrations (cm^-1): 18, 29, 52, 54, 77, 118, 131, 155, 182, 238, 247, 266, 285, 313, 372, 401, 444, 470, 542, 564, 577, 585, 598, 668, 689, 756, 768, 785, 832, 837, 881, 896, 915, 942, 949, 953, 963, 967, 978, 1003, 1019, 1038, 1073, 1091, 1112, 1122, 1144, 1159, 1173, 1188, 1202, 1205, 1211, 1218, 1239, 1262, 1284, 1288, 1303, 1322, 1328, 1344, 1352, 1370, 1380, 1387, 1401, 1415, 1423, 1460, 1474, 1480, 1486, 1486, 1494, 1508, 1599, 1640, 1770, 3003, 3010, 3024, 3037, 3038, 3042, 3052, 3058, 3074, 3076, 3107, 3112, 3115, 3122, 3137, 3162, 3208
Zero-point energy: 179.2 kcal/mol
Entropy at 298.15 K (vibrations below 60 cm^-1 counted as 60): 528.9 J/(mol K)
Rotational constants (GHz): 1.356, 0.200, 0.182

CC(=O)[C@@H]1CC[C@@H](C[C@H]2Cc3ncnnc32)C1, C13H17N3O

Harmonic vibrations (cm^-1): 22, 43, 46, 61, 70, 105, 128, 145, 211, 228, 269, 277, 287, 317, 363, 401, 433, 468, 540, 554, 582, 590, 606, 687, 702, 747, 768, 787, 828, 835, 874, 901, 914, 935, 949, 959, 961, 974, 991, 999, 1015, 1028, 1073, 1093, 1110, 1128, 1136, 1166, 1175, 1188, 1198, 1204, 1211, 1220, 1238, 1255, 1267, 1284, 1305, 1322, 1331, 1343, 1358, 1374, 1381, 1387, 1404, 1414, 1424, 1460, 1474, 1484, 1487, 1488, 1495, 1512, 1599, 1640, 1766, 3005, 3016, 3025, 3035, 3042, 3053, 3066, 3074, 3075, 3076, 3094, 3111, 3116, 3123, 3137, 3162, 3208
Zero-point energy: 179.3 kcal/mol
Entropy at 298.15 K (vibrations below 60 cm^-1 counted as 60): 529.3 J/(mol K)
Rotational constants (GHz): 0.872, 0.267, 0.225